# Conformers of O/C=C\[SiH3] (calculated, isolated molecules, atoms numbered as in the SMILES, hydrogens last, ±0.1 kcal/mol)

| conformer | shape | relative energy (kcal/mol) |
| --- | --- | --- |
| 1 | H5-O1-C2-C3 0° | 0.00 |
| 2 | H5-O1-C2-C3 180° | 1.68 |